# Computed bond lengths and angles (gas phase, atoms numbered as in the SMILES, hydrogens last)

## CO[C@](O)(CS)c1ccc(C(F)(F)F)cc1

bond	length (Å)
C1-O2	1.422
O2-C3	1.410
C3-O4	1.395
C3-C5	1.531
C5-S6	1.809
C3-C7	1.518
C7:C8	1.392
C8:C9	1.390
C9:C10	1.389
C10-C11	1.499
C11-F12	1.337
C11-F13	1.337
C11-F14	1.342
C10:C15	1.391
C15:C16	1.388
C16:C7	1.394

angle	value (degrees)
C1-O2-C3	114.4
O2-C3-O4	111.9
O2-C3-C5	104.8
O2-C3-C7	111.4
O4-C3-C5	111.2
O4-C3-C7	108.3
C5-C3-C7	109.2
C3-C5-S6	112.7
C3-C7-C8	121.4
C3-C7-C16	119.0
C8-C7-C16	119.6
C7-C8-C9	120.2
C8-C9-C10	119.8
C9-C10-C11	119.8

## CO[C@](O)(CSC)B(O)O

bond	length (Å)
C1-O2	1.418
O2-C3	1.410
C3-O4	1.423
C3-C5	1.520
C5-S6	1.808
S6-C7	1.800
C3-B8	1.609
B8-O9	1.353
B8-O10	1.357

angle	value (degrees)
C1-O2-C3	113.7
O2-C3-O4	110.5
O2-C3-C5	104.5
O2-C3-B8	114.0
O4-C3-C5	111.2
O4-C3-B8	105.3
C5-C3-B8	111.5
C3-C5-S6	109.7
C5-S6-C7	98.5
C3-B8-O9	121.2
C3-B8-O10	117.8
O9-B8-O10	121.0

## CO[C@](O)(CSC)[C@@H]1CO1

bond	length (Å)
C1-O2	1.420
O2-C3	1.414
C3-O4	1.391
C3-C5	1.529
C5-S6	1.802
S6-C7	1.804
C3-C8	1.517
C8-C9	1.460
C9-O10	1.432
O10-C8	1.422

angle	value (degrees)
C1-O2-C3	114.2
O2-C3-O4	112.0
O2-C3-C5	106.2
O2-C3-C8	109.4
O4-C3-C5	111.5
O4-C3-C8	108.6
C5-C3-C8	109.1
C3-C5-S6	114.2
C5-S6-C7	101.6
C3-C8-C9	122.5
C3-C8-O10	116.0
C9-C8-O10	59.5
C8-C9-O10	58.9
C9-O10-C8	61.6